# Conformers (calculated, gas phase, atoms numbered as in the SMILES, hydrogens last, from a machine-learned potential, ±0.4 kJ/mol)

## CC(C)C[SiH2]Cl

conformer: shape | energy above the lowest (kJ/mol)
1: C1-C2-C4-Si5 60°; C2-C4-Si5-Cl6 50° | 0.0
2: C1-C2-C4-Si5 176°; C2-C4-Si5-Cl6 -165° | 2.1
3: C1-C2-C4-Si5 -62°; C2-C4-Si5-Cl6 -179° | 5.4
4: C1-C2-C4-Si5 -55°; C2-C4-Si5-Cl6 83° | 5.6

## CC(C)C[SiH2]F

1: C1-C2-C4-Si5 168°; C2-C4-Si5-F6 -58° | 0.0
2: C1-C2-C4-Si5 -61°; C2-C4-Si5-F6 -64° | 2.7

## CC(C)C[SiH2]c1ccc(N)cc1

1: C1-C2-C4-Si5 66°; C2-C4-Si5-C6 50°; C4-Si5-C6-C7 79°; C8-C9-N10-H26 157° | 0.0
2: C1-C2-C4-Si5 -62°; C2-C4-Si5-C6 76°; C4-Si5-C6-C7 51°; C8-C9-N10-H26 26° | 1.9
3: C1-C2-C4-Si5 169°; C2-C4-Si5-C6 72°; C4-Si5-C6-C7 -123°; C8-C9-N10-H26 157° | 1.9
4: C1-C2-C4-Si5 175°; C2-C4-Si5-C6 -169°; C4-Si5-C6-C7 -120°; C8-C9-N10-H26 -157° | 2.1
5: C1-C2-C4-Si5 -62°; C2-C4-Si5-C6 -69°; C4-Si5-C6-C7 120°; C8-C9-N10-H26 26° | 4.6

## CC(C)C[SiH2]c1ccc([N+](=O)[O-])cc1

1: C1-C2-C4-Si5 66°; C2-C4-Si5-C6 52°; C4-Si5-C6-C7 79°; C8-C9-N10-O11 -180° | 0.0
2: C1-C2-C4-Si5 61°; C2-C4-Si5-C6 -78°; C4-Si5-C6-C7 126°; C8-C9-N10-O11 2° | 1.5
3: C1-C2-C4-Si5 -168°; C2-C4-Si5-C6 -72°; C4-Si5-C6-C7 120°; C8-C9-N10-O11 -180° | 1.8
4: C1-C2-C4-Si5 -176°; C2-C4-Si5-C6 170°; C4-Si5-C6-C7 98°; C8-C9-N10-O11 0° | 1.9
5: C1-C2-C4-Si5 -62°; C2-C4-Si5-C6 -69°; C4-Si5-C6-C7 120°; C8-C9-N10-O11 0° | 4.3

## CC(C)C[SiH3]

conformer: shape; energy above the lowest (kJ/mol)
1: C1-C2-C4-Si5 -174°; 0.0
2: C1-C2-C4-Si5 62°; 2.9

## CC(C)[SiH2]CC(=O)O

conformer: shape | energy above the lowest (kJ/mol)
1: C1-C2-Si4-C5 179°; C2-Si4-C5-C6 54°; Si4-C5-C6-O7 -86°; C5-C6-O8-H20 -177° | 0.0
2: C1-C2-Si4-C5 77°; C2-Si4-C5-C6 -57°; Si4-C5-C6-O7 95°; C5-C6-O8-H20 178° | 1.2
3: C1-C2-Si4-C5 69°; C2-Si4-C5-C6 -59°; Si4-C5-C6-O7 98°; C5-C6-O8-H20 178° | 2.8
4: C1-C2-Si4-C5 168°; C2-Si4-C5-C6 61°; Si4-C5-C6-O7 75°; C5-C6-O8-H20 179° | 4.9
5: C1-C2-Si4-C5 176°; C2-Si4-C5-C6 62°; Si4-C5-C6-O7 -5°; C5-C6-O8-H20 180° | 7.2